Computed reaction enthalpies from bond strengths (isolated molecules, 298.15 K, bond dissociation enthalpies in kJ/mol, ±2 kJ/mol):

CS(=O)(=O)c1cc(Cl)ccn1 + [H][H] (hydrogen) → Cl (hydrogen chloride) + CS(=O)(=O)c1ccccn1 (2-methylsulfonylpyridine); broken Cl-C in CS(=O)(=O)c1cc(Cl)ccn1 400.1, H-H in [H][H] (hydrogen) 435.4; formed Cl-H in Cl (hydrogen chloride) 431.1, C-H in CS(=O)(=O)c1ccccn1 (2-methylsulfonylpyridine) 470.9; ΔH 835.5 - 902.0 = -66.5 kJ/mol